# Bond dissociation enthalpies of COc1ccc(C2CCC2=O)cc1 (calculated, gas phase, 298.15 K, from a machine-learned potential, ±0.6 kcal/mol)

bond	radicals formed	bond dissociation enthalpy (kcal/mol)
C-O	methyl radical ([CH3]) + [O]c1ccc(C2CCC2=O)cc1	64.0
C-O	methoxy radical (C[O]) + O=C1CCC1c1cc[c]cc1	101.8
C-C	COc1cc[c]cc1 + O=C1[CH]CC1	97.2
C-H	[CH2]Oc1ccc(C2CCC2=O)cc1 + hydrogen atom ([H])	97.5
C-H	COc1[c]cc(C2CCC2=O)cc1 + hydrogen atom ([H])	112.4
C-H	COc1c[c]c(C2CCC2=O)cc1 + hydrogen atom ([H])	112.2
C-H	COc1ccc([C]2CCC2=O)cc1 + hydrogen atom ([H])	78.6
C-H	COc1ccc(C2[CH]CC2=O)cc1 + hydrogen atom ([H])	101.2
C-H	COc1ccc(C2C[CH]C2=O)cc1 + hydrogen atom ([H])	93.7